Calculated reaction energies (isolated molecules, 298.15 K, from a machine-learned potential, ±0.6 kcal/mol)

reaction,type,heat of reaction (kcal/mol),ΔG (kcal/mol)
N#CCNC(=O)CCO ⇌ C=CC(=O)NCC#N + O (water),loss of water,10.6,-0.9
N#CCNC(=O)CCO + ClCl (chlorine) ⇌ N#CCNC(=O)CC(O)Cl + Cl (hydrogen chloride),chlorination of a saturated carbon,-34.4,-33.3
N#CCNC(=O)CCO + C (methane) ⇌ CC(=O)NCC#N + CCO (ethanol),exchange of groups with methane,4.7,1.5
N#CCNC(=O)CCO + O (water) ⇌ NC(=O)CNC(=O)CCO,addition of water to the C≡N bond,-24.1,-11.5
N#CCNC(=O)CCO + O (water) ⇌ N#CCN + O=C(O)CCO,hydrolysis of the C(=O)-N bond,3.3,2.0
N#CCNC(=O)CCO + ClCl (chlorine) ⇌ N#CCNC(=O)C(Cl)CO + Cl (hydrogen chloride),chlorination of a saturated carbon,-28.1,-27.2
N#CCNC(=O)CCO ⇌ N#CCNC(=O)CC=O + [H][H] (hydrogen),loss of hydrogen from the alcohol,19.1,10.1
N#CCNC(=O)CCO + C (methane) ⇌ CCCO (1-propanol) + N#CCNC=O,exchange of groups with methane,11.7,9.0